Deprotonation enthalpies (computed, gas phase, 298.15 K, ±1.8 kJ/mol):

CC(=O)CCCc1ccccc1

| ion formed | atom | deprotonation enthalpy (kJ/mol) |
| --- | --- | --- |
| CC(=O)[CH-]CCc1ccccc1 | C | 1517.4 |
| [CH2-]C(=O)CCCc1ccccc1 | C | 1523.1 |

CC(=O)CCF

| ion formed | atom | deprotonation enthalpy (kJ/mol) |
| --- | --- | --- |
| CC(=O)[CH-]CF | C | 1494.5 |
| [CH2-]C(=O)CCF | C | 1513.0 |

CC(=O)CCO

| ion formed | atom | deprotonation enthalpy (kJ/mol) |
| --- | --- | --- |
| [CH2-]C(=O)CCO | C | 1495.7 |
| CC(=O)[CH-]CO | C | 1501.9 |
| CC(=O)CC[O-] | O | 1537.7 |

CC(=O)CCOC(C)=O

| ion formed | atom | deprotonation enthalpy (kJ/mol) |
| --- | --- | --- |
| CC(=O)[CH-]COC(C)=O | C | 1492.6 |
| [CH2-]C(=O)CCOC(C)=O | C | 1517.9 |
| [CH2-]C(=O)OCCC(C)=O | C | 1524.1 |

CC(=O)CCS

| ion formed | atom | deprotonation enthalpy (kJ/mol) |
| --- | --- | --- |
| CC(=O)CC[S-] | S | 1457.0 |
| CC(=O)[CH-]CS | C | 1497.6 |
| [CH2-]C(=O)CCS | C | 1515.5 |

CC(=O)CC[SiH3]

| ion formed | atom | deprotonation enthalpy (kJ/mol) |
| --- | --- | --- |
| CC(=O)[CH-]C[SiH3] | C | 1511.6 |
| [CH2-]C(=O)CC[SiH3] | C | 1524.6 |